Geometry, calculated (gas phase, Å, at the energy minimum)

N#CCc1nccc(-c2ccc(C#N)cc2)n1, C13H8N4

Rotational constants (GHz): 0.968, 0.248, 0.198

25
C13H8N4
N 2.830 2.398 -2.429
C 1.812 -0.908 -1.850
H 1.285 -3.958 -0.939
H 0.376 1.799 0.126
C 2.667 -0.177 -2.857
N 1.944 -2.236 -1.849
H -1.079 3.238 1.533
C -2.513 0.224 2.157
C -0.644 -0.011 0.643
C 1.185 -2.881 -0.962
C -2.288 1.600 2.214
C -1.692 -0.573 1.375
C 0.243 -0.842 -0.200
H 3.668 -0.604 -2.851
C -1.244 2.172 1.484
C -3.139 2.427 3.020
C 0.317 -2.229 -0.101
H -0.260 -2.787 0.619
N -3.831 3.089 3.671
H -1.889 -1.634 1.327
C 2.746 1.261 -2.610
H -3.328 -0.209 2.718
C -0.430 1.370 0.702
H 2.258 -0.342 -3.855
N 1.007 -0.186 -1.085

N#CCc1nccc(C2CCC2)n1, C10H11N3

Rotational constants (GHz): 1.259, 0.528, 0.420

24
C10H11N3
C -0.848 -1.743 2.554
H -1.070 2.310 -1.817
C 0.605 0.912 -1.207
H 0.884 0.828 -2.257
C -0.391 2.082 -1.000
C 1.650 1.753 -0.431
H -0.310 -0.983 3.116
C 0.818 3.010 -0.761
H 1.152 3.471 -1.690
H 1.594 1.514 0.630
C -0.107 -2.772 -0.849
C 0.239 -0.430 -0.670
N -0.447 -2.847 0.440
H -0.955 1.923 -0.082
H -0.628 -2.727 2.961
N -3.419 -1.291 2.776
H 0.728 3.776 0.005
C -0.430 -1.691 1.103
C 0.243 -1.578 -1.457
N -0.103 -0.494 0.624
H -0.118 -3.702 -1.403
H 0.514 -1.538 -2.501
C -2.284 -1.491 2.686
H 2.682 1.706 -0.769